# Computed reaction enthalpies from bond strengths (isolated molecules, 298.15 K, bond dissociation enthalpies in kcal/mol, machine-learned potential, ±0.5 kcal/mol)

O=COCO + water, O -> O=COCOO + hydrogen, [H][H]: ΔH 78.3 kcal/mol
  broken: O-H in O=COCO 107.5, O-H in water, O 118.6
  formed: O-O in O=COCOO 43.7, H-H in hydrogen, [H][H] 104.1

O=COCOC(F)(F)F + hydrogen, [H][H] -> COC(F)(F)F + formic acid, O=CO: ΔH -17.4 kcal/mol
  broken: C-O in O=COCOC(F)(F)F 91.3, H-H in hydrogen, [H][H] 104.1
  formed: C-H in COC(F)(F)F 100.8, O-H in formic acid, O=CO 112.0

O=COC[N+](=O)[O-] + hydrogen bromide, Br -> O=[N+]([O-])CBr + formic acid, O=CO: ΔH 0.6 kcal/mol
  broken: C-O in O=COC[N+](=O)[O-] 88.8, Br-H in hydrogen bromide, Br 87.2
  formed: C-Br in O=[N+]([O-])CBr 63.4, O-H in formic acid, O=CO 112.0

O=COCc1ccc(C(F)(F)F)cc1 + hydrogen, [H][H] -> Cc1ccc(C(F)(F)F)cc1 + formic acid, O=CO: ΔH -19.3 kcal/mol
  broken: C-O in O=COCc1ccc(C(F)(F)F)cc1 78.4, H-H in hydrogen, [H][H] 104.1
  formed: C-H in Cc1ccc(C(F)(F)F)cc1 89.8, O-H in formic acid, O=CO 112.0

O=COCc1ccc(Cl)cc1 + hydrogen peroxide, OO -> water, O + O=C(O)OCc1ccc(Cl)cc1: ΔH -81.2 kcal/mol
  broken: H-C in O=COCc1ccc(Cl)cc1 99.0, O-O in hydrogen peroxide, OO 50.1
  formed: H-O in water, O 118.6, C-O in O=C(O)OCc1ccc(Cl)cc1 111.7